## Isomers of C11H8N4O, calculated (gas phase, 298.15 K, ±3 kJ/mol)

isomer,relative enthalpy (kJ/mol)
c1cc(Cc2cnno2)c2nccnc2c1,229
Cc1nnnc2c1ccc1nccc(O)c12,137
O=C(c1ccc2[nH]ccc2c1)c1ncn[nH]1,59
N#Cc1ccc(-c2c[nH]c(=O)nc2N)cc1,0